Computed bond strengths (isolated molecules, 298.15 K, some bonds left out, ±2 kJ/mol)

NC(C(=O)OCC1CC1)C1CC1

| bond | radicals formed | bond dissociation enthalpy (kJ/mol) |
| --- | --- | --- |
| C-H | NC(C(=O)OCC1CC1)C1[CH]C1 + [H] | 456 |
| C-H | NC(C(=O)OCC1[CH]C1)C1CC1 + [H] | 456 |
| C-H | NC([C]1CC1)C(=O)OCC1CC1 + [H] | 452 |
| C-H | NC(C(=O)OC[C]1CC1)C1CC1 + [H] | 449 |
| N-H | [NH]C(C(=O)OCC1CC1)C1CC1 + [H] | 423 |
| C-O | NC([C]=O)C1CC1 + [O]CC1CC1 | 418 |
| C-C | [CH2]OC(=O)C(N)C1CC1 + [CH]1CC1 | 415 |
| C-H | NC(C(=O)O[CH]C1CC1)C1CC1 + [H] | 404 |
| C-C | N[CH]C1CC1 + O=[C]OCC1CC1 | 357 |
| C-C | N[CH]C(=O)OCC1CC1 + [CH]1CC1 | 335 |
| C-H | N[C](C(=O)OCC1CC1)C1CC1 + [H] | 330 |
| C-N | [NH2] + O=C([CH]C1CC1)OCC1CC1 | 323 |

C#Cc1ccnc(C#C)n1

| bond | radicals formed | bond dissociation enthalpy (kJ/mol) |
| --- | --- | --- |
| C-H | [C]#Cc1nccc(C#C)n1 + [H] | 560 |
| C-H | [C]#Cc1ccnc(C#C)n1 + [H] | 560 |
| C-C | C#Cc1ccn[c]n1 + [C]#C | 556 |
| C-C | [C]#C + C#Cc1n[c]ccn1 | 552 |
| C-H | C#Cc1[c]cnc(C#C)n1 + [H] | 483 |
| C-H | C#Cc1c[c]nc(C#C)n1 + [H] | 449 |